# Calculated proton affinities of NS(=O)(=O)C1CCSC1 (isolated molecules, 298.15 K, machine-learned potential, ±2 kJ/mol)

ion formed: atom; proton affinity (kJ/mol)
- NS(=O)(=O)C1CC[SH+]C1: S; 852.6
- NS(=O)(=[OH+])C1CCSC1: O; 833.7